# Conformers, calculated (gas phase, atoms numbered as in the SMILES, hydrogens last, ±0.004 eV)

## NC(=O)c1cc([N+](=O)[O-])nn1C(=O)OCS

conformer: shape, energy above the lowest (eV)
1: H17-N1-C2-O3 2°; N1-C2-C4-C5 -175°; C5-C6-N7-O8 0°; N10-N11-C12-O13 180°; N11-C12-O14-C15 179°; hydrogen bond N1-H···O13 1.80 Å, 0.000
2: H17-N1-C2-O3 169°; N1-C2-C4-C5 -42°; C5-C6-N7-O8 -178°; N10-N11-C12-O13 -36°; N11-C12-O14-C15 173°, 0.079
3: H17-N1-C2-O3 1°; N1-C2-C4-C5 179°; C5-C6-N7-O8 -179°; N10-N11-C12-O13 -174°; N11-C12-O14-C15 -178°; hydrogen bond N1-H···O13 1.80 Å, 0.088

## C=C/C=C(/C(=O)c1ccc(C#N)cc1)C(C)(C)C

1: C1-C2-C3-C4 178°; C3-C4-C5-O6 -123°; C4-C5-C7-C8 -162°; C3-C4-C15-C16 -172°, 0.000
2: C1-C2-C3-C4 180°; C3-C4-C5-O6 130°; C4-C5-C7-C8 -25°; C3-C4-C15-C16 32°, 0.020

## O=S(=O)(OCOC(F)(F)F)c1ccccc1

1: O1-S2-O4-C5 154°; S2-O4-C5-O6 73°; O4-C5-O6-C7 81°; C5-O6-C7-F8 -62°; O1-S2-C11-C12 29°, 0.000
2: O1-S2-O4-C5 -29°; S2-O4-C5-O6 -84°; O4-C5-O6-C7 154°; C5-O6-C7-F8 177°; O1-S2-C11-C12 -169°, 0.075
3: O1-S2-O4-C5 36°; S2-O4-C5-O6 155°; O4-C5-O6-C7 -90°; C5-O6-C7-F8 -61°; O1-S2-C11-C12 -11°, 0.100
4: O1-S2-O4-C5 -36°; S2-O4-C5-O6 -152°; O4-C5-O6-C7 88°; C5-O6-C7-F8 59°; O1-S2-C11-C12 13°, 0.100
5: O1-S2-O4-C5 -170°; S2-O4-C5-O6 171°; O4-C5-O6-C7 -91°; C5-O6-C7-F8 177°; O1-S2-C11-C12 142°, 0.142